Computed enthalpies of homolysis (gas phase, 298.15 K, ±0.5 kcal/mol)

**CCCC(S)CN(C)C**

| bond | radicals formed | enthalpy of homolysis (kcal/mol) |
| --- | --- | --- |
| C-H | [CH2]CCC(S)CN(C)C + [H] | 101.3 |
| C-H | CC[CH]C(S)CN(C)C + [H] | 98.1 |
| C-H | C[CH]CC(S)CN(C)C + [H] | 97.7 |
| C-H | [CH2]N(C)CC(S)CCC + [H] | 92.6 |
| C-H | CCC[C](S)CN(C)C + [H] | 90.0 |
| C-H | CCCC(S)[CH]N(C)C + [H] | 89.9 |
| C-C | [CH3] + [CH2]CC(S)CN(C)C | 88.3 |
| C-C | [CH2]C + [CH2]C(S)CN(C)C | 87.6 |
| S-H | CCCC([S])CN(C)C + [H] | 86.8 |
| C-C | [CH2]CC + CN(C)C[CH]S | 80.6 |
| C-N | [CH2]C(S)CCC + C[N]C | 78.3 |
| C-N | CCCC(S)C[N]C + [CH3] | 77.2 |
| C-C | CCC[CH]S + [CH2]N(C)C | 75.1 |
| C-S | CCC[CH]CN(C)C + [SH] | 73.8 |

**COC(CN)CCF**

| bond | radicals formed | enthalpy of homolysis (kcal/mol) |
| --- | --- | --- |
| C-F | [CH2]CC(CN)OC + [F] | 113.0 |
| N-H | COC(C[NH])CCF + [H] | 100.8 |
| C-H | COC([CH]CF)CN + [H] | 100.2 |
| C-H | COC(CN)C[CH]F + [H] | 99.7 |
| C-H | [CH2]OC(CN)CCF + [H] | 95.3 |
| C-H | CO[C](CN)CCF + [H] | 95.1 |
| C-C | [CH2]C(CN)OC + [CH2]F | 91.8 |
| C-H | COC([CH]N)CCF + [H] | 90.4 |
| C-O | C[O] + NC[CH]CCF | 87.2 |
| C-C | CO[CH]CN + [CH2]CF | 86.8 |
| C-N | [CH2]C(CCF)OC + [NH2] | 86.0 |
| C-O | [CH3] + NCC([O])CCF | 82.8 |
| C-C | CO[CH]CCF + [CH2]N | 78.9 |

**COC(CN)CCO**

| bond | radicals formed | enthalpy of homolysis (kcal/mol) |
| --- | --- | --- |
| O-H | COC(CN)CC[O] + [H] | 107.1 |
| N-H | COC(C[NH])CCO + [H] | 100.8 |
| C-H | COC([CH]CO)CN + [H] | 98.8 |
| C-H | [CH2]OC(CN)CCO + [H] | 97.2 |
| C-O | [CH2]CC(CN)OC + [OH] | 95.7 |
| C-H | COC([CH]N)CCO + [H] | 94.3 |
| C-H | CO[C](CN)CCO + [H] | 92.4 |
| C-H | COC(CN)C[CH]O + [H] | 91.6 |
| C-C | [CH2]C(CN)OC + [CH2]O | 88.0 |
| C-C | CO[CH]CN + [CH2]CO | 87.8 |
| C-N | [CH2]C(CCO)OC + [NH2] | 86.3 |
| C-O | C[O] + NC[CH]CCO | 84.9 |
| C-O | [CH3] + NCC([O])CCO | 83.6 |
| C-C | CO[CH]CCO + [CH2]N | 79.5 |

**COC(CO)CCCN**

| bond | radicals formed | enthalpy of homolysis (kcal/mol) |
| --- | --- | --- |
| O-H | COC(C[O])CCCN + [H] | 106.0 |
| N-H | COC(CO)CCC[NH] + [H] | 99.2 |
| C-H | COC(CO)C[CH]CN + [H] | 98.7 |
| C-H | COC([CH]CCN)CO + [H] | 96.6 |
| C-H | [CH2]OC(CO)CCCN + [H] | 96.0 |
| C-O | [CH2]C(CCCN)OC + [OH] | 95.7 |
| C-H | COC([CH]O)CCCN + [H] | 93.3 |
| C-H | COC(CO)CC[CH]N + [H] | 92.5 |
| C-H | CO[C](CO)CCCN + [H] | 91.7 |
| C-C | [CH2]C(CO)OC + [CH2]CN | 89.0 |
| C-C | CO[CH]CO + [CH2]CCN | 86.3 |
| C-N | [CH2]CCC(CO)OC + [NH2] | 85.7 |
| C-O | C[O] + NCCC[CH]CO | 84.2 |
| C-O | [CH3] + NCCCC([O])CO | 84.1 |
| C-C | CO[CH]CCCN + [CH2]O | 83.6 |
| C-C | [CH2]CC(CO)OC + [CH2]N | 81.8 |

**COCC(CO)CCN**

| bond | radicals formed | enthalpy of homolysis (kcal/mol) |
| --- | --- | --- |
| O-H | COCC(C[O])CCN + [H] | 107.8 |
| N-H | COCC(CO)CC[NH] + [H] | 100.5 |
| C-H | COCC([CH]CN)CO + [H] | 99.3 |
| C-O | [CH2]C(CCN)COC + [OH] | 97.8 |
| C-H | COC[C](CO)CCN + [H] | 96.5 |
| C-H | [CH2]OCC(CO)CCN + [H] | 96.0 |
| C-H | CO[CH]C(CO)CCN + [H] | 95.2 |
| C-H | COCC([CH]O)CCN + [H] | 93.4 |
| C-H | COCC(CO)C[CH]N + [H] | 92.9 |
| C-C | COC[CH]CO + [CH2]CN | 91.5 |
| C-C | COC[CH]CCN + [CH2]O | 88.6 |
| C-N | [CH2]CC(CO)COC + [NH2] | 86.9 |
| C-O | C[O] + [CH2]C(CO)CCN | 86.3 |
| C-C | [CH2]OC + NCC[CH]CO | 86.2 |
| C-C | [CH2]C(CO)COC + [CH2]N | 83.4 |
| C-O | [CH3] + NCCC(C[O])CO | 83.1 |

**NCCCC(O)CO**

| bond | radicals formed | enthalpy of homolysis (kcal/mol) |
| --- | --- | --- |
| O-H | NCCCC([O])CO + [H] | 110.1 |
| O-H | NCCCC(O)C[O] + [H] | 107.0 |
| N-H | [NH]CCCC(O)CO + [H] | 100.6 |
| C-H | NCC[CH]C(O)CO + [H] | 98.2 |
| C-H | NC[CH]CC(O)CO + [H] | 98.0 |
| C-O | NCCC[CH]CO + [OH] | 97.3 |
| C-O | [CH2]C(O)CCCN + [OH] | 97.2 |
| C-H | NCCCC(O)[CH]O + [H] | 95.2 |
| C-H | N[CH]CCC(O)CO + [H] | 93.4 |
| C-H | NCCC[C](O)CO + [H] | 93.2 |
| C-C | [CH2]CN + [CH2]C(O)CO | 93.1 |
| C-C | [CH2]CCN + O[CH]CO | 89.5 |
| C-N | [NH2] + [CH2]CCC(O)CO | 89.0 |
| C-C | [CH2]N + [CH2]CC(O)CO | 85.0 |
| C-C | NCCC[CH]O + [CH2]O | 83.8 |

**SCCC(Br)CBr**

| bond | radicals formed | enthalpy of homolysis (kcal/mol) |
| --- | --- | --- |
| C-H | SCCC(Br)[CH]Br + [H] | 97.8 |
| C-H | SC[CH]C(Br)CBr + [H] | 96.3 |
| C-H | SCC[C](Br)CBr + [H] | 95.9 |
| C-H | S[CH]CC(Br)CBr + [H] | 94.3 |
| C-C | SCC[CH]Br + [CH2]Br | 89.2 |
| C-C | [CH2]CS + Br[CH]CBr | 87.6 |
| S-H | [S]CCC(Br)CBr + [H] | 87.2 |
| C-C | [CH2]S + [CH2]C(Br)CBr | 82.3 |
| C-S | [SH] + [CH2]CC(Br)CBr | 75.3 |
| C-Br | [CH2]C(Br)CCS + [Br] | 68.5 |
| C-Br | SCC[CH]CBr + [Br] | 68.3 |

**C#CC(CN)CN**

| bond | radicals formed | enthalpy of homolysis (kcal/mol) |
| --- | --- | --- |
| C-H | [C]#CC(CN)CN + [H] | 132.7 |
| C-C | [C]#C + NC[CH]CN | 125.5 |
| N-H | C#CC(C[NH])CN + [H] | 99.3 |
| C-H | C#CC([CH]N)CN + [H] | 93.6 |
| C-H | C#C[C](CN)CN + [H] | 88.3 |
| C-N | C#CC([CH2])CN + [NH2] | 86.9 |
| C-C | C#C[CH]CN + [CH2]N | 72.2 |